Calculated binding of pairs of molecules (isolated molecules, best geometry found, against the relaxed molecules far apart, from a machine-learned potential, ±0.4 kJ/mol)

pair,binding energy (kJ/mol)
C=C[C@@H](C)CC with CC,5
CC[C@@H](F)OC with COC,17
[SiH3]N1C=CCC1 with COC=O,19
CCO with NC(N)=O,44
NC=O with NN,44
[C-]#[N+]CC=O with O=c1cc[nH]c(=O)[nH]1,47